## Conformers of C[S@@](=O)[C@@H]1C=CCC1, calculated (isolated molecules, atoms numbered as in the SMILES, hydrogens last, machine-learned potential, ±0.1 kcal/mol)

conformer	shape	ΔE (kcal/mol)
1	C1-S2-C4-C5 -58°	0.00
2	C1-S2-C4-C5 62°	0.03
3	C1-S2-C4-C5 -176°	0.16
4	C1-S2-C4-C5 -62°	1.38

18
C[S@@](=O)[C@@H]1C=CCC1 conformer 1, 0.00 kcal/mol
C -1.78 1.68 -1.04
S -1.42 0.85 0.52
O -2.02 -0.50 0.43
C 0.39 0.65 0.28
C 0.74 -0.12 -0.95
C 1.02 -1.39 -0.67
C 0.96 -1.66 0.81
C 0.91 -0.25 1.42
H -1.53 1.01 -1.86
H -2.85 1.88 -1.04
H -1.22 2.61 -1.10
H 0.79 1.67 0.32
H 0.70 0.30 -1.95
H 1.24 -2.15 -1.40
H 0.06 -2.23 1.05
H 1.82 -2.23 1.16
H 0.28 -0.20 2.31
H 1.91 0.07 1.69

18
C[S@@](=O)[C@@H]1C=CCC1 conformer 2, 0.03 kcal/mol
C 1.83 0.96 -0.11
S 1.06 0.89 1.51
O 0.54 2.25 1.78
C -0.40 -0.14 1.09
C -0.01 -1.50 0.60
C -0.35 -1.67 -0.68
C -1.04 -0.46 -1.25
C -1.27 0.45 -0.03
H 1.14 1.44 -0.80
H 2.72 1.57 0.01
H 2.09 -0.04 -0.44
H -0.92 -0.17 2.05
H 0.51 -2.23 1.21
H -0.15 -2.56 -1.26
H -0.42 0.01 -2.02
H -1.98 -0.72 -1.74
H -1.03 1.50 -0.20
H -2.31 0.41 0.28

18
C[S@@](=O)[C@@H]1C=CCC1 conformer 3, 0.16 kcal/mol
C -2.61 0.49 -0.04
S -1.58 -0.98 -0.13
O -1.99 -1.69 -1.37
C -0.03 -0.12 -0.50
C 1.07 -1.12 -0.75
C 2.16 -0.82 -0.05
C 2.00 0.43 0.77
C 0.48 0.70 0.70
H -3.63 0.16 0.14
H -2.28 1.12 0.79
H -2.55 1.02 -0.99
H -0.24 0.48 -1.39
H 0.95 -1.94 -1.44
H 3.09 -1.38 -0.09
H 2.34 0.31 1.80
H 2.57 1.25 0.34
H 0.24 1.76 0.61
H 0.01 0.32 1.61

18
C[S@@](=O)[C@@H]1C=CCC1 conformer 4, 1.38 kcal/mol
C -1.60 0.22 2.25
S -1.59 -0.70 0.71
O -2.39 0.09 -0.26
C 0.17 -0.47 0.29
C 0.59 0.96 0.09
C 1.24 1.12 -1.07
C 1.38 -0.17 -1.83
C 0.43 -1.13 -1.08
H -0.87 -0.22 2.94
H -2.60 0.13 2.67
H -1.37 1.26 2.05
H 0.71 -0.95 1.11
H 0.41 1.74 0.81
H 1.65 2.05 -1.41
H 2.41 -0.52 -1.80
H 1.10 -0.07 -2.88
H -0.51 -1.19 -1.62
H 0.83 -2.13 -0.98